## Calculated reaction thermochemistry (isolated molecules, 298.15 K, ±0.017 to 0.04 eV)

| reaction | reaction enthalpy (eV) | Gibbs energy of reaction (eV) |
| --- | --- | --- |
| N#CC1CCCC(c2ccccc2)O1 + ClCl -> N#CC1CC(Cl)CC(c2ccccc2)O1 + Cl | -1.317 | -1.293 |
| N#CC1CCCC(c2ccccc2)O1 + ClCl -> N#CC1CCCC(c2ccccc2Cl)O1 + Cl | -1.283 | -1.244 |
| CC(=O)OCC(=O)N(C)CC(N)=O + C -> CC(=O)N(C)CC(N)=O + COC(C)=O | 0.120 | -0.032 |
| CC(=O)OCC(=O)N(C)CC(N)=O + ClCl -> CC(=O)OCC(=O)N(CCl)CC(N)=O + Cl | -1.267 | -1.229 |
| COC(=O)c1cnc(S)cn1 + O[N+](=O)[O-] -> COC(=O)c1cnc(S)c([N+](=O)[O-])n1 + O | -1.059 | -0.978 |
| CON1CCCCC1 + ClCl -> CON1CCCCC1Cl + Cl | -1.359 | -1.322 |
| CON1CCCCC1 + ClCl -> CON1CCCC(Cl)C1 + Cl | -1.350 | -1.327 |
| O=NOCO -> O=CON=O + [H][H] | 0.504 | 0.131 |
| O=NOCO + O -> OCO + O=NO | 0.134 | 0.113 |
| NCCNC(=O)NCCc1ccccc1 + ClCl -> NCCNC(=O)NCCc1ccccc1Cl + Cl | -1.350 | -1.320 |
| NCCNC(=O)NCCc1ccccc1 + ClCl -> NCCNC(=O)NCC(Cl)c1ccccc1 + Cl | -1.400 | -1.354 |